Computed isomers of C6H13NO4S (gas phase, 298.15 K, machine-learned potential, ±0.2 kcal/mol)

isomer: ΔH relative to the lowest isomer listed (kcal/mol)
CC(=O)N[C@@H](O)[C@@H](O)C[S@@](C)=O: 0.0
CC(=O)N[C@@H](O)[C@H](O)C[S@](C)=O: 1.3
CC(=O)N[C@@H](O)[C@H](O)C[S@@](C)=O: 0.7
CC(=O)N[C@@H](O)[C@@H](O)C[S@](C)=O: 0.1